Reaction thermochemistry, calculated (isolated molecules, 298.15 K, ±4 kJ/mol)

reaction                                                              type                                             heat of reaction (kJ/mol)  Gibbs energy of reaction (kJ/mol)
CCC(O)(Cc1ccccc1)N(C)C + ClCl -> CCC(O)(Cc1ccccc1Cl)N(C)C + Cl        chlorination of the aromatic ring                -119.7                     -114.0
c1nnc2cc(COc3nnsn3)ccc2n1 + ClCl -> Clc1c(COc2nnsn2)ccc2ncnnc12 + Cl  chlorination of the aromatic ring                -109.2                     -107.9
O=C(O)NC1CCC1 + [H][H] -> CCCCNC(=O)O                                 opening of the four-membered ring with hydrogen  -136.5                     -105.1